Bonds broken and formed (calculated, gas phase, 298.15 K, bond dissociation enthalpies in kJ/mol, from a machine-learned potential, ±1.8 kJ/mol)

Clc1cn[nH]n1 + [H][H] (hydrogen) -> Cl (hydrogen chloride) + c1cn[nH]n1
Broken: Cl-C in Clc1cn[nH]n1 420, H-H in [H][H] (hydrogen) 435
Formed: Cl-H in Cl (hydrogen chloride) 431, C-H in c1cn[nH]n1 502
ΔH = 855 - 933 = -78 kJ/mol